Conformers (computed, isolated molecules, atoms numbered as in the SMILES, hydrogens last, ±0.004 eV):

C[Si](C)(C)CS(=O)(=O)[C@]1(Cl)CCS[C@@H]1NC(=O)c1cnns1:

conformer: shape, energy above the lowest (eV)
1: C1-Si2-C5-S6 -161°; Si2-C5-S6-O7 -51°; C5-S6-C9-Cl10 -58°; S13-C14-N15-C16 138°; C14-N15-C16-O17 -7°, 0.000
2: C1-Si2-C5-S6 -42°; Si2-C5-S6-O7 -52°; C5-S6-C9-Cl10 55°; S13-C14-N15-C16 74°; C14-N15-C16-O17 -2°; hydrogen bond N15-H···O8 2.02 Å, 0.157
3: C1-Si2-C5-S6 -40°; Si2-C5-S6-O7 -52°; C5-S6-C9-Cl10 53°; S13-C14-N15-C16 120°; C14-N15-C16-O17 -12°, 0.158
4: C1-Si2-C5-S6 42°; Si2-C5-S6-O7 -80°; C5-S6-C9-Cl10 47°; S13-C14-N15-C16 -52°; C14-N15-C16-O17 6°, 0.203
5: C1-Si2-C5-S6 162°; Si2-C5-S6-O7 51°; C5-S6-C9-Cl10 39°; S13-C14-N15-C16 111°; C14-N15-C16-O17 -4°; hydrogen bond N15-H···O8 1.97 Å, 0.223

CC(C)CCC(C)(C)C:

1: C1-C2-C4-C5 -66°; C2-C4-C5-C6 -178°; C4-C5-C6-C7 178°, 0.000
2: C1-C2-C4-C5 -63°; C2-C4-C5-C6 180°; C4-C5-C6-C7 -60°, 0.036
3: C1-C2-C4-C5 -67°; C2-C4-C5-C6 174°; C4-C5-C6-C7 -65°, 0.037
4: C1-C2-C4-C5 -166°; C2-C4-C5-C6 99°; C4-C5-C6-C7 67°, 0.078

O=C(O)C[C@H]1CC[C@H]1c1ccco1:

1: O1-C2-O3-H14 0°; O1-C2-C4-C5 -6°; C2-C4-C5-C6 -172°; C7-C8-C9-C10 -153°, 0.000
2: O1-C2-O3-H14 0°; O1-C2-C4-C5 4°; C2-C4-C5-C6 70°; C7-C8-C9-C10 4°, 0.030
3: O1-C2-O3-H14 1°; O1-C2-C4-C5 6°; C2-C4-C5-C6 74°; C7-C8-C9-C10 -1°, 0.037
4: O1-C2-O3-H14 1°; O1-C2-C4-C5 -29°; C2-C4-C5-C6 -175°; C7-C8-C9-C10 -147°, 0.038
5: O1-C2-O3-H14 -1°; O1-C2-C4-C5 159°; C2-C4-C5-C6 -173°; C7-C8-C9-C10 1°, 0.051